Geometry, computed (gas phase, Å, at the energy minimum):

27
C11H11ClN2O2
C -2.663 0.165 0.842
H -2.057 0.757 -2.433
O 4.069 -1.084 2.018
H 5.077 0.215 -0.643
C -3.572 -0.878 0.720
N 2.696 -0.016 0.546
H 2.542 0.358 -0.384
C 3.885 -0.661 0.904
C 4.872 -0.769 -0.222
H -1.295 2.462 0.736
C 0.287 1.282 -0.052
H -3.681 -1.101 -2.662
O 1.051 1.274 -1.007
C -2.113 0.768 -0.289
H -2.368 0.508 1.824
H -4.002 -1.345 1.594
H 4.458 -1.391 -1.015
C 1.680 0.160 1.428
C -2.483 0.301 -1.548
H 1.881 -0.247 2.412
C -3.928 -1.322 -0.546
H -1.122 2.520 -1.036
C -3.391 -0.742 -1.686
H 5.788 -1.212 0.151
C -1.097 1.877 -0.160
Cl -5.062 -2.622 -0.706
N 0.546 0.743 1.215

Structure: CC(=O)N/C=N\C(=O)Cc1ccc(Cl)cc1

21
C6H12N2O
H 3.525 -0.916 -1.332
H 3.323 -0.913 -3.096
H -1.006 1.662 1.693
C -2.421 -0.013 1.857
H -2.704 -0.880 3.692
H -3.306 0.613 1.991
C 1.584 -0.259 -2.077
O 0.769 -0.234 -2.983
N -1.964 -0.407 3.191
C 2.830 -1.107 -2.147
C -0.828 0.449 -0.009
H 2.059 0.306 -0.177
N 1.438 0.481 -0.945
H -2.711 -0.855 1.219
H -1.165 -0.443 -0.527
H 2.537 -2.155 -2.133
C 0.230 1.251 -0.703
H -1.198 -1.062 3.110
H -0.124 1.575 -1.680
C -1.356 0.777 1.170
H 0.486 2.131 -0.114

Structure: CC(=O)NC/C=C/CN

21
C6H12N2O
H 0.592 -2.404 2.867
H -3.439 0.207 -0.954
C 0.550 -0.946 1.327
H -2.190 1.935 -1.860
C 1.079 -2.231 1.911
H 1.901 1.886 0.330
H -1.557 1.655 -0.241
N -2.487 -0.016 -1.208
H -2.122 -0.617 -0.478
H 0.211 1.563 0.704
C -0.352 0.891 -1.845
N 1.482 -0.042 0.934
H 1.708 0.591 -1.815
C 1.094 1.164 0.215
O -0.648 -0.730 1.221
H 2.447 -0.314 0.950
C -1.680 1.205 -1.229
H 2.158 -2.225 2.050
C 0.837 0.880 -1.237
H 0.808 -3.047 1.245
H -0.394 0.596 -2.887

Structure: CC(=O)NC/C=C\CN

32
C10H19NO2
H 0.345 -1.956 -2.691
H 1.645 -1.996 1.416
H -0.667 -1.175 0.826
H 0.887 -4.158 -0.614
O -1.047 3.193 2.161
H 1.638 -0.858 -2.181
H -0.113 4.552 0.835
O 1.115 0.885 -0.626
H 1.930 -2.601 -2.266
C -0.003 0.484 -0.331
C -2.378 1.012 0.258
C 0.149 -3.390 -0.379
C 1.951 -1.857 0.377
H 0.508 1.745 2.008
H 2.413 -0.878 0.277
H 0.997 3.365 2.730
C -0.744 2.777 -0.283
H 2.694 -2.621 0.145
H 0.041 2.879 -1.029
H -2.431 0.001 0.645
C -0.350 -0.991 -0.205
N -1.012 1.368 -0.081
H -0.710 -3.535 -1.036
H -1.654 3.243 -0.666
C 1.194 -1.836 -2.014
H -0.180 -3.543 0.650
H -2.733 1.689 1.031
H -1.224 -1.193 -0.831
C -0.315 3.494 0.970
C 0.335 2.810 2.079
H -3.032 1.088 -0.615
C 0.753 -1.996 -0.561

Structure: CN(C[C@@H]1CO1)C(=O)CC(C)(C)C

14
C4H5NO4
H -1.917 0.539 0.641
H -0.970 -0.244 1.911
H 3.014 0.754 1.006
H 1.924 0.794 -1.385
C 0.044 0.687 -1.265
C -1.103 -0.160 0.832
N 1.185 0.379 0.965
H -2.500 -1.869 0.602
O 2.343 0.841 0.325
C 0.161 0.326 0.201
O -1.047 0.798 -1.753
O -0.789 -2.189 -0.404
O 1.157 0.859 -1.973
C -1.502 -1.515 0.295

Structure: O=CC/C(=N/O)C(=O)O

14
C4H5NO4
C 0.393 -0.176 -1.766
H -2.145 -1.326 1.639
O -0.056 -1.177 -2.253
H -0.272 -1.938 0.079
C 0.409 0.035 -0.282
N 0.952 1.126 0.104
H 1.344 2.124 1.616
H 1.199 1.508 -1.890
O -2.168 0.430 0.662
C -1.628 -0.591 1.000
O 0.910 0.812 -2.499
O 0.922 1.273 1.476
H 0.361 -1.117 1.513
C -0.222 -0.982 0.601

Structure: O=CC/C(=N\O)C(=O)O